Geometry, computed (isolated molecules, Å, at the energy minimum):

**COC(=O)[C@H]1C[C@H]1c1ccc(F)cc1, C11H11FO2**

Rotational constants (GHz): 1.153, 0.445, 0.371

25
COC(=O)[C@H]1C[C@H]1c1ccc(F)cc1
C -0.7040 -1.5404 0.0796
H -0.0655 -0.6657 -2.6209
C -2.0157 2.7018 1.1966
C -0.4334 1.7805 -0.2451
H -1.9192 1.8988 1.9228
H -1.6780 -1.2635 -0.3026
H -1.4942 -2.7646 1.6780
H 2.7594 -2.5137 1.4805
C 1.7991 -2.2334 1.0741
H -1.3496 3.5138 1.4752
C 0.3141 -0.1659 -1.7388
C -0.1872 1.2700 -1.6129
O -1.6964 2.2233 -0.1148
H -0.8786 1.6105 -2.3670
H 1.5431 1.1846 -3.0023
F 0.7372 -3.5104 2.7336
H 2.5839 -1.0131 -0.4995
C 1.6884 -1.3967 -0.0311
C 0.6412 -2.7055 1.6610
C 0.4427 -1.0405 -0.5394
H 1.9609 1.1977 -1.2164
O 0.3691 1.7853 0.6543
C 1.2393 0.9755 -1.9890
C -0.6155 -2.3761 1.1854
H -3.0412 3.0476 1.1388

**COC(=O)[C@H]1C[C@@H]1c1ccncc1, C10H11NO2**

Rotational constants (GHz): 2.140, 0.352, 0.349

24
COC(=O)[C@H]1C[C@@H]1c1ccncc1
H 0.4471 0.8417 1.1928
C -0.8708 -1.3008 0.0534
C 0.9618 1.9743 -0.6008
H -2.0337 1.0889 0.8503
H -0.6783 -2.3620 -1.8103
H -1.4251 -2.9385 2.9629
C 2.9809 3.1364 -0.6728
O 2.0874 2.2866 0.0567
H -1.1212 -0.6559 2.1052
H 3.2826 2.6587 -1.6009
H -0.5118 0.0448 -1.6200
C -0.8417 -2.4414 -0.7442
C -1.0273 -3.6884 -0.1601
H -1.0085 -4.5812 -0.7719
C 0.0857 1.1008 0.2100
N -1.2343 -3.8766 1.1445
O 0.7060 2.3606 -1.7150
C -1.2583 -2.7786 1.9055
H 3.8339 3.2866 -0.0220
C -1.3953 1.2337 -0.0080
C -1.0860 -1.4909 1.4182
H -1.7047 1.9828 -0.7204
H 2.4976 4.0828 -0.9000
C -0.6859 0.0356 -0.5531

**CO[C@H]1C[C@@H]1C(C)(C)C, C8H16O**

Rotational constants (GHz): 2.603, 1.043, 0.918

25
CO[C@H]1C[C@@H]1C(C)(C)C
H -1.9558 -0.8666 -1.8854
H 0.2394 1.8261 1.7367
H 1.9741 1.7330 1.1746
C -0.9431 1.6534 -1.5071
H 1.8671 -2.1138 -0.2232
H -0.8137 2.5786 -0.9445
C -0.9783 -0.8413 -1.4017
H 1.3749 0.3705 -0.7481
O 2.2073 -0.8462 1.3820
H -0.8911 -1.7204 -0.7613
C -0.8064 0.4406 -0.5874
H 3.1535 -2.5701 0.9197
C 0.5939 0.4454 0.0015
C 0.9975 1.2746 1.2011
C 0.9705 -0.2120 1.2948
H -1.8235 1.4075 1.0814
H -1.8589 -0.3599 1.1465
C 2.1582 -2.1453 0.8303
H -1.9262 1.6735 -1.9799
H -0.1882 1.6288 -2.2943
H 0.1893 -0.6741 1.8905
H -0.2149 -0.9110 -2.1782
H 1.4471 -2.7765 1.3716
H -2.8758 0.5036 0.0003
C -1.8965 0.5016 0.4799

**CO[C@H]1C[C@@H]1C(C)=O, C6H10O2**

Rotational constants (GHz): 3.600, 1.275, 1.110

18
CO[C@H]1C[C@@H]1C(C)=O
C -0.6909 -0.1531 -0.0313
C -0.5819 -0.5605 1.3871
H -0.2589 -2.1939 2.7251
H -2.0409 1.0768 -1.2898
O -0.6681 0.2558 2.2845
O 0.5199 1.2781 -1.6701
H -0.6565 -0.9237 -0.7876
H 2.4761 1.3119 -0.9812
H 0.4732 1.6857 0.3890
C -1.5128 1.0873 -0.3495
C -0.3393 -2.0215 1.6569
H -1.1581 -2.6116 1.2439
H 0.5741 -2.3439 1.1559
C -0.0489 1.1758 -0.4142
H 2.2217 0.9082 -2.6939
H -2.0026 1.5490 0.4940
C 1.8406 0.7713 -1.6867
H 1.8534 -0.2918 -1.4321

**CO[C@H]1C[C@H]1C(C)C, C7H14O**

Rotational constants (GHz): 3.544, 1.267, 1.083

22
CO[C@H]1C[C@H]1C(C)C
H 0.5279 -1.4927 1.7230
H -0.0682 2.6909 0.8954
H -0.9248 0.3553 0.9782
H 1.7809 -0.3397 2.1990
H -2.3649 -2.4942 -1.4792
H 0.2419 -0.3692 3.0587
H 1.4109 2.1821 1.7118
H -1.9822 -1.0288 -2.4157
H -0.1314 2.1100 2.5632
C 0.7045 -0.4784 2.0776
O -0.7744 -1.4579 -0.7872
H 0.5819 1.2499 -2.3218
C 0.7889 0.3666 -0.2609
H 1.0174 -1.1997 -1.8210
H 1.8615 0.5251 -0.2686
H -0.9704 -2.4804 -2.5808
C 0.0451 0.7824 -1.5103
C 0.1451 0.5410 1.0924
C 0.2934 -0.6711 -1.2082
C 0.3472 1.9652 1.5946
C -1.5613 -1.8836 -1.8802
H -0.9691 1.1271 -1.3601